Conformers, computed (isolated molecules, atoms numbered as in the SMILES, hydrogens last, from a machine-learned potential, ±0.4 kJ/mol)

Cc1conc1CC[C@H]1CCC[C@@H]2NCCC[C@H]2CC1:

{"conformer": "1", "shape": "N5-C6-C7-C8 110°; C6-C7-C8-C9 -55°; C7-C8-C9-C10 176°; C12 on C13 equatorial; C19 on C18 equatorial", "relative_energy_kj_per_mol": 0.00}
{"conformer": "2", "shape": "N5-C6-C7-C8 -102°; C6-C7-C8-C9 -172°; C7-C8-C9-C10 75°; C12 on C13 equatorial; C19 on C18 equatorial", "relative_energy_kj_per_mol": 4.38}
{"conformer": "3", "shape": "N5-C6-C7-C8 100°; C6-C7-C8-C9 172°; C7-C8-C9-C10 -60°; C12 on C13 equatorial; C19 on C18 equatorial", "relative_energy_kj_per_mol": 7.19}
{"conformer": "4", "shape": "N5-C6-C7-C8 -112°; C6-C7-C8-C9 56°; C7-C8-C9-C10 63°; C12 on C13 equatorial; C19 on C18 equatorial", "relative_energy_kj_per_mol": 10.05}
{"conformer": "5", "shape": "N5-C6-C7-C8 3°; C6-C7-C8-C9 -173°; C7-C8-C9-C10 179°; C12 on C13 equatorial; C19 on C18 equatorial", "relative_energy_kj_per_mol": 10.33}

Cc1conc1CC[C@H]1CCC[C@@H]2NCCC[C@@H]2CC1:

{"conformer": "1", "shape": "N5-C6-C7-C8 -101°; C6-C7-C8-C9 -171°; C7-C8-C9-C10 73°; C12 on C13 equatorial; C19 on C18 axial", "relative_energy_kj_per_mol": 0.00}
{"conformer": "2", "shape": "N5-C6-C7-C8 42°; C6-C7-C8-C9 65°; C7-C8-C9-C10 70°; C12 on C13 equatorial; C19 on C18 axial", "relative_energy_kj_per_mol": 1.20}
{"conformer": "3", "shape": "N5-C6-C7-C8 15°; C6-C7-C8-C9 70°; C7-C8-C9-C10 72°; C12 on C13 equatorial; C19 on C18 axial", "relative_energy_kj_per_mol": 1.33}
{"conformer": "4", "shape": "N5-C6-C7-C8 -113°; C6-C7-C8-C9 52°; C7-C8-C9-C10 59°; C12 on C13 axial; C19 on C18 equatorial", "relative_energy_kj_per_mol": 6.84}
{"conformer": "5", "shape": "N5-C6-C7-C8 -118°; C6-C7-C8-C9 50°; C7-C8-C9-C10 59°; C12 on C13 axial; C19 on C18 equatorial", "relative_energy_kj_per_mol": 7.00}

CC(C)C[C@H](O)CC(N)=O:

{"conformer": "1", "shape": "C1-C2-C4-C5 57°; C2-C4-C5-O6 -179°; C4-C5-O6-H21 177°; C4-C5-C7-C8 179°; C5-C7-C8-N9 171°; hydrogen bond O6-H···O10 2.01 Å", "relative_energy_kj_per_mol": 0.00}
{"conformer": "2", "shape": "C1-C2-C4-C5 57°; C2-C4-C5-O6 -179°; C4-C5-O6-H21 -74°; C4-C5-C7-C8 59°; C5-C7-C8-N9 -141°; hydrogen bond O6-H···O10 1.99 Å", "relative_energy_kj_per_mol": 1.57}
{"conformer": "3", "shape": "C1-C2-C4-C5 -176°; C2-C4-C5-O6 -81°; C4-C5-O6-H21 -178°; C4-C5-C7-C8 -179°; C5-C7-C8-N9 162°; hydrogen bond O6-H···O10 1.96 Å", "relative_energy_kj_per_mol": 2.21}
{"conformer": "4", "shape": "C1-C2-C4-C5 -48°; C2-C4-C5-O6 -61°; C4-C5-O6-H21 -173°; C4-C5-C7-C8 -176°; C5-C7-C8-N9 148°; hydrogen bond O6-H···O10 1.93 Å", "relative_energy_kj_per_mol": 3.87}
{"conformer": "5", "shape": "C1-C2-C4-C5 59°; C2-C4-C5-O6 178°; C4-C5-O6-H21 162°; C4-C5-C7-C8 50°; C5-C7-C8-N9 56°; hydrogen bond N9-H···O6 2.10 Å", "relative_energy_kj_per_mol": 5.55}

C=C[C@H](OC#N)C(C)=O:

{"conformer": "1", "shape": "C1-C2-C3-O4 2°; C2-C3-O4-C5 169°; C2-C3-C7-C8 101°", "relative_energy_kj_per_mol": 0.00}
{"conformer": "2", "shape": "C1-C2-C3-O4 7°; C2-C3-O4-C5 74°; C2-C3-C7-C8 100°", "relative_energy_kj_per_mol": 1.13}
{"conformer": "3", "shape": "C1-C2-C3-O4 -120°; C2-C3-O4-C5 65°; C2-C3-C7-C8 89°", "relative_energy_kj_per_mol": 2.69}
{"conformer": "4", "shape": "C1-C2-C3-O4 -127°; C2-C3-O4-C5 173°; C2-C3-C7-C8 -72°", "relative_energy_kj_per_mol": 6.67}
{"conformer": "5", "shape": "C1-C2-C3-O4 -119°; C2-C3-O4-C5 -54°; C2-C3-C7-C8 -59°", "relative_energy_kj_per_mol": 7.24}

C=C[C@H]1CC[C@H](NCc2nncc3[nH]nnc23)[C@H](OC(F)(F)F)O1:

{"conformer": "1", "shape": "C1-C2-C3-C4 113°; C5-C6-N7-C8 171°; C6-N7-C8-C9 -55°; N7-C8-C9-N10 -70°; C6-C18-O19-C20 145°; C2 on C3 equatorial; N7 on C6 equatorial; O19 on C18 axial", "relative_energy_kj_per_mol": 0.00}
{"conformer": "2", "shape": "C1-C2-C3-C4 12°; C5-C6-N7-C8 170°; C6-N7-C8-C9 -56°; N7-C8-C9-N10 -73°; C6-C18-O19-C20 143°; C2 on C3 equatorial; N7 on C6 equatorial; O19 on C18 axial", "relative_energy_kj_per_mol": 1.50}
{"conformer": "3", "shape": "C1-C2-C3-C4 113°; C5-C6-N7-C8 78°; C6-N7-C8-C9 179°; N7-C8-C9-N10 -76°; C6-C18-O19-C20 139°; C2 on C3 equatorial; N7 on C6 equatorial; O19 on C18 axial", "relative_energy_kj_per_mol": 7.61}
{"conformer": "4", "shape": "C1-C2-C3-C4 -128°; C5-C6-N7-C8 166°; C6-N7-C8-C9 -49°; N7-C8-C9-N10 118°; C6-C18-O19-C20 140°", "relative_energy_kj_per_mol": 16.01}
{"conformer": "5", "shape": "C1-C2-C3-C4 119°; C5-C6-N7-C8 171°; C6-N7-C8-C9 173°; N7-C8-C9-N10 -34°; C6-C18-O19-C20 142°", "relative_energy_kj_per_mol": 21.40}

C=C[C@H]1CC[C@H](NCc2nncc3[nH]nnc23)[C@@H](OC(F)(F)F)O1:

{"conformer": "1", "shape": "C1-C2-C3-C4 -120°; C5-C6-N7-C8 62°; C6-N7-C8-C9 53°; N7-C8-C9-N10 -116°; C6-C18-O19-C20 -150°; C2 on C3 equatorial; N7 on C6 equatorial; O19 on C18 equatorial", "relative_energy_kj_per_mol": 0.00}
{"conformer": "2", "shape": "C1-C2-C3-C4 13°; C5-C6-N7-C8 60°; C6-N7-C8-C9 52°; N7-C8-C9-N10 -116°; C6-C18-O19-C20 -147°; C2 on C3 equatorial; N7 on C6 equatorial; O19 on C18 equatorial", "relative_energy_kj_per_mol": 3.06}
{"conformer": "3", "shape": "C1-C2-C3-C4 -121°; C5-C6-N7-C8 67°; C6-N7-C8-C9 177°; N7-C8-C9-N10 132°; C6-C18-O19-C20 -144°; C2 on C3 equatorial; N7 on C6 equatorial; O19 on C18 equatorial", "relative_energy_kj_per_mol": 7.73}
{"conformer": "4", "shape": "C1-C2-C3-C4 -121°; C5-C6-N7-C8 70°; C6-N7-C8-C9 54°; N7-C8-C9-N10 -119°; C6-C18-O19-C20 82°; C2 on C3 equatorial; N7 on C6 equatorial; O19 on C18 equatorial", "relative_energy_kj_per_mol": 8.68}
{"conformer": "5", "shape": "C1-C2-C3-C4 -120°; C5-C6-N7-C8 156°; C6-N7-C8-C9 162°; N7-C8-C9-N10 -21°; C6-C18-O19-C20 -143°; C2 on C3 equatorial; N7 on C6 equatorial; O19 on C18 equatorial", "relative_energy_kj_per_mol": 12.24}